Isomers, calculated (gas phase, 298.15 K, ±0.01 eV):

C9H9NO:

isomer	enthalpy above the lowest of these (eV)
NC(=O)/C=C\c1ccccc1	0.173
NC(=O)/C=C/c1ccccc1	0.000

C12H18BrN:

isomer	enthalpy above the lowest of these (eV)
N#C[C@H]1C[C@@H]2CCCCCC[C@]2(Br)C1	0.088
N#C[C@H]1C[C@H]2CCCCCC[C@]2(Br)C1	0.064
N#C[C@H]1C[C@H]2CCCCCC[C@@]2(Br)C1	0.044
N#C[C@H]1C[C@@H]2CCCCCC[C@@]2(Br)C1	0.000

C6H7Cl:

isomer	enthalpy above the lowest of these (eV)
C=C[C@H]1C=C1CCl	1.626
ClC#CCC1CC1	1.495
ClCC#CC1CC1	1.193
CC#C[C@H]1C[C@@H]1Cl	1.043
C=C/C=C/C=C\Cl	0.000

C8H9N3:

isomer	enthalpy above the lowest of these (eV)
c1ncc2c(n1)[C@H]1NCC[C@H]21	1.565
c1ncc2c(n1)[C@H]1NCC[C@@H]21	0.000

C4H10O2Si:

isomer	enthalpy above the lowest of these (eV)
COC[C@H]1O[C@H]1[SiH3]	0.034
COC[C@H]1O[C@@H]1[SiH3]	0.000

C5H6BrN3O4:

isomer	enthalpy above the lowest of these (eV)
OCN(O)c1onc(/C=N\O)c1Br	0.070
OCN(O)c1onc(/C=N/O)c1Br	0.000